Calculated conformers of NC(=O)/C=C\C(=O)OCc1cccs1 (isolated molecules, atoms numbered as in the SMILES, hydrogens last, ±0.1 kcal/mol)

conformer	shape	ΔE (kcal/mol)
1	H15-N1-C2-O3 -179°; N1-C2-C4-C5 0°; C4-C5-C6-O7 0°; C5-C6-O8-C9 -178°; C6-O8-C9-C10 82°; hydrogen bond N1-H···O7 1.81 Å	0.00
2	H15-N1-C2-O3 177°; N1-C2-C4-C5 8°; C4-C5-C6-O7 -6°; C5-C6-O8-C9 178°; C6-O8-C9-C10 -84°; hydrogen bond N1-H···O7 1.81 Å	0.02
3	H15-N1-C2-O3 0°; N1-C2-C4-C5 -2°; C4-C5-C6-O7 3°; C5-C6-O8-C9 180°; C6-O8-C9-C10 -178°; hydrogen bond N1-H···O7 1.81 Å	0.64
4	H15-N1-C2-O3 174°; N1-C2-C4-C5 14°; C4-C5-C6-O7 -10°; C5-C6-O8-C9 180°; C6-O8-C9-C10 178°; hydrogen bond N1-H···O7 1.82 Å	0.68